Distorted molecules: calculated positions (Å) and forces (eV/Å, ±0.009); atoms in the order of the SMILES, hydrogens last

## BrC/C=C\c1ccccc1

Energy above the relaxed shape: 3.945 eV

atom	x (Å)	y (Å)	z (Å)	Fx (eV/Å)	Fy (eV/Å)	Fz (eV/Å)
Br1	-0.344	-1.494	-3.473	-0.336	-0.321	0.547
C2	-1.035	-2.041	-1.618	3.369	5.050	1.440
C3	0.161	-2.324	-0.767	-1.392	7.465	2.651
C4	0.744	-1.414	0.213	2.630	-9.457	-2.544
C5	0.571	-0.141	0.565	-3.248	7.072	-1.364
C6	0.534	0.433	1.828	0.433	-1.573	-2.446
C7	0.215	1.697	2.189	-0.097	0.678	-4.927
C8	-0.044	2.612	1.216	-1.935	1.528	-4.611
C9	-0.193	2.090	-0.283	0.840	3.405	4.741
C10	0.106	0.779	-0.481	0.517	-0.302	-4.251
H11	-1.399	-1.028	-1.200	-0.668	-2.088	-1.060
H12	-1.552	-2.887	-1.808	-2.338	-2.006	-0.464
H13	0.558	-3.193	-0.926	2.627	-4.828	-0.378
H14	1.693	-1.963	0.677	-2.111	1.110	-0.554
H15	0.774	-0.246	2.519	0.823	-2.236	3.159
H16	0.179	1.894	3.133	-0.042	1.485	5.517
H17	-0.327	3.755	1.298	0.760	-2.586	0.429
H18	-0.389	2.988	-0.964	0.189	-2.158	0.435
H19	0.132	0.560	-1.723	-0.023	-0.242	3.680

## C[C@@H](CCC#N)OC(=O)CCCO

Energy above the relaxed shape: 7.687 eV

atom	x (Å)	y (Å)	z (Å)	Fx (eV/Å)	Fy (eV/Å)	Fz (eV/Å)
C1	-1.106	-2.152	0.163	-6.563	1.070	-5.186
C2	-1.002	-1.010	-0.805	4.706	-2.094	-1.402
C3	-2.149	-0.575	-1.600	-4.388	-6.048	2.864
C4	-1.877	0.213	-2.700	-2.903	9.722	2.682
C5	-3.184	0.746	-3.186	-5.843	2.726	-7.367
N6	-4.144	1.161	-3.952	7.031	-3.093	6.129
O7	-0.407	0.159	-0.091	-4.846	-2.553	-2.875
C8	0.811	0.095	0.085	9.801	-3.026	1.962
O9	1.801	-0.849	0.007	-6.112	3.578	-0.967
C10	1.183	1.342	0.734	0.291	5.004	-1.221
C11	2.492	1.442	1.372	3.751	-1.346	-1.551
C12	2.745	0.358	2.304	-2.004	-2.740	6.085
O13	1.818	0.853	3.582	-0.809	4.709	-8.883
H14	-1.557	-2.962	-0.461	0.576	0.232	0.439
H15	-1.910	-1.889	0.747	-1.463	0.285	2.414
H16	-0.313	-2.473	0.579	5.597	-1.681	2.975
H17	-0.158	-1.505	-1.578	-1.687	2.110	1.612
H18	-2.551	-1.599	-2.209	0.796	1.973	2.177
H19	-3.089	-0.285	-0.928	2.091	-0.223	-1.461
H20	-1.318	1.295	-2.314	-1.456	-2.363	-0.651
H21	-1.166	-0.034	-3.298	3.633	-2.357	-4.528
H22	1.196	2.269	-0.052	-0.650	-2.215	1.486
H23	0.450	1.568	1.479	-0.796	0.269	0.224
H24	2.894	2.384	1.844	-1.216	-0.762	-0.632
H25	3.248	1.146	0.591	-0.414	0.789	0.171
H26	3.726	0.358	2.780	0.183	0.212	-0.528
H27	2.425	-0.820	2.266	0.621	3.320	-0.958
H28	2.005	0.354	4.236	2.072	-5.499	6.990

## C=CO[C@@H](/C=C/CF)SC

Energy above the relaxed shape: 0.258 eV

atom	x (Å)	y (Å)	z (Å)	Fx (eV/Å)	Fy (eV/Å)	Fz (eV/Å)
C1	-0.360	3.170	-1.137	0.534	1.052	-1.120
C2	-0.883	2.455	-0.171	0.633	-1.646	0.084
O3	-0.566	1.166	0.213	0.298	0.745	-0.335
C4	0.551	0.574	-0.430	-2.274	-0.160	-0.425
C5	1.019	-0.510	0.392	1.230	-2.092	0.607
C6	0.424	-1.015	1.471	0.314	0.012	0.218
C7	0.991	-2.136	2.267	0.628	-0.321	0.813
F8	0.118	-3.232	2.297	-0.081	0.435	0.178
S9	0.122	-0.019	-2.102	0.112	-0.272	-0.282
C10	-1.152	-1.216	-1.681	-0.971	0.330	-0.271
H11	0.395	2.824	-1.836	-0.128	0.009	0.243
H12	-0.720	4.191	-1.285	0.071	-0.457	0.114
H13	-1.661	2.798	0.428	-1.112	0.587	0.923
H14	1.314	1.260	-0.620	1.228	1.366	-0.184
H15	1.914	-1.036	0.029	-0.292	0.410	0.058
H16	-0.455	-0.547	1.848	-0.603	0.187	0.228
H17	1.913	-2.537	1.849	0.084	0.265	-0.228
H18	1.236	-1.839	3.329	-0.604	-0.271	-1.028
H19	-0.804	-1.979	-1.012	0.311	-0.298	0.285
H20	-1.517	-1.701	-2.605	0.311	0.414	0.359
H21	-1.992	-0.681	-1.207	0.311	-0.297	-0.236

## CP(C)C1=CCCC1

Energy above the relaxed shape: 1.631 eV

atom	x (Å)	y (Å)	z (Å)	Fx (eV/Å)	Fy (eV/Å)	Fz (eV/Å)
C1	1.311	2.126	0.458	-3.349	4.874	0.702
P2	1.298	0.528	1.105	-0.368	-2.254	2.082
C3	0.166	0.756	2.586	1.338	-2.446	-2.155
C4	0.147	-0.282	-0.002	1.177	-0.166	-0.147
C5	-0.982	-0.925	0.281	0.744	-0.910	-4.570
C6	-1.499	-1.587	-1.083	-1.767	-0.725	2.097
C7	-0.300	-1.516	-2.086	-1.443	0.760	1.479
C8	0.626	-0.417	-1.446	-5.644	1.753	-1.058
H9	1.640	2.185	-0.539	0.948	0.058	-1.102
H10	0.183	2.600	0.362	2.312	-1.240	0.279
H11	1.794	2.917	1.121	-0.103	-1.271	-0.926
H12	0.657	1.325	3.259	1.385	2.087	2.203
H13	-0.740	1.135	2.293	-2.160	1.278	-0.726
H14	-0.019	-0.188	3.046	0.023	-0.825	0.252
H15	-1.489	-1.017	1.167	-1.047	-0.046	1.961
H16	-2.399	-1.001	-1.376	0.606	-0.212	-0.167
H17	-1.966	-2.658	-0.840	1.319	1.983	-0.785
H18	0.116	-2.473	-1.956	1.063	-1.170	-0.419
H19	-0.679	-1.371	-3.120	0.657	0.092	0.679
H20	0.276	0.558	-1.968	1.038	-1.177	0.688
H21	1.615	-0.559	-1.573	3.271	-0.440	-0.365

## COC/C=C/C(=O)OCN

Energy above the relaxed shape: 0.232 eV

atom	x (Å)	y (Å)	z (Å)	Fx (eV/Å)	Fy (eV/Å)	Fz (eV/Å)
C1	1.341	2.928	-2.496	1.947	0.050	-2.378
O2	0.878	1.929	-1.702	-0.301	-1.836	1.330
C3	1.527	0.677	-1.929	-0.115	0.599	0.009
C4	1.011	-0.380	-1.029	-0.139	0.899	-0.139
C5	0.088	-0.180	-0.100	0.002	-0.120	0.244
C6	-0.317	-1.321	0.732	-0.494	-0.596	0.554
O7	0.053	-2.469	0.665	0.612	-0.204	-0.537
O8	-1.219	-0.958	1.636	-0.783	0.439	1.045
C9	-1.713	-2.014	2.560	-0.741	-0.067	-1.274
N10	-2.644	-1.495	3.489	0.933	0.347	0.576
H11	1.163	2.664	-3.582	0.390	0.338	0.800
H12	0.816	3.832	-2.318	-0.551	0.712	0.456
H13	2.452	3.122	-2.353	-1.089	-0.212	-0.178
H14	1.379	0.358	-2.964	-0.003	0.087	-0.189
H15	2.610	0.751	-1.767	-0.004	0.245	-0.075
H16	1.444	-1.346	-1.146	0.188	-0.673	-0.077
H17	-0.352	0.785	0.105	-0.002	-0.071	-0.127
H18	-2.231	-2.753	1.942	0.338	0.068	0.000
H19	-0.862	-2.474	3.033	0.178	0.044	0.196
H20	-3.445	-1.052	3.080	-0.163	-0.023	-0.402
H21	-2.178	-0.804	4.062	-0.202	-0.025	0.164

## Cc1ccc(COC(=N)COC(F)(F)F)cc1

Energy above the relaxed shape: 0.544 eV

atom	x (Å)	y (Å)	z (Å)	Fx (eV/Å)	Fy (eV/Å)	Fz (eV/Å)
C1	-0.188	-2.148	4.190	-0.596	-1.602	1.195
C2	0.394	-1.673	2.967	0.531	7.245	-0.640
C3	0.850	-2.339	1.903	0.203	-2.484	-0.577
C4	1.377	-1.775	0.750	0.196	0.884	-0.376
C5	1.471	-0.390	0.615	0.133	-0.773	-0.343
C6	2.028	0.205	-0.644	-0.013	-0.038	-0.011
O7	1.053	0.185	-1.711	0.005	0.008	-0.002
C8	0.172	1.196	-1.727	0.001	0.021	0.018
N9	0.216	2.181	-0.938	-0.027	0.004	-0.017
C10	-0.828	0.928	-2.819	0.020	0.004	-0.015
O11	-1.716	2.042	-2.876	-0.013	0.009	0.005
C12	-2.745	1.904	-3.724	-0.002	-0.025	0.002
F13	-3.465	3.007	-3.683	-0.007	0.009	0.003
F14	-2.344	1.705	-4.983	0.005	-0.003	-0.003
F15	-3.533	0.872	-3.405	0.011	0.015	-0.005
C16	1.031	0.417	1.660	-0.419	-0.173	0.935
C17	0.507	-0.153	2.815	-0.027	-2.628	-0.183
H18	-1.245	-2.373	4.041	-0.053	-0.057	0.120
H19	0.314	-3.079	4.447	-0.202	-0.183	0.349
H20	-0.110	-1.471	5.039	0.123	0.102	-0.226
H21	0.790	-3.416	1.996	0.159	-0.238	-0.360
H22	1.724	-2.414	-0.053	-0.019	-0.010	0.051
H23	2.359	1.228	-0.487	0.008	0.005	-0.001
H24	2.846	-0.398	-1.030	-0.005	0.005	0.000
H25	-0.544	2.822	-1.147	0.020	-0.019	0.003
H26	-1.374	0.015	-2.589	-0.011	-0.009	0.006
H27	-0.310	0.807	-3.770	-0.002	0.001	0.001
H28	1.088	1.491	1.556	-0.007	0.037	0.027
H29	0.172	0.488	3.621	-0.013	-0.108	0.046

## FC(F)Cc1cccc(-c2ccc(Cl)cc2)c1

Energy above the relaxed shape: 0.550 eV

atom	x (Å)	y (Å)	z (Å)	Fx (eV/Å)	Fy (eV/Å)	Fz (eV/Å)
F1	3.442	0.584	-0.788	-0.012	0.032	0.015
C2	3.463	1.816	-0.210	0.237	0.013	-0.136
F3	4.482	2.503	-0.792	0.002	0.010	0.033
C4	2.158	2.533	-0.452	1.298	0.146	-1.525
C5	1.059	1.820	0.145	-2.473	3.028	6.251
C6	0.520	2.405	1.455	0.611	-1.382	-2.185
C7	-0.528	1.780	2.122	0.738	0.617	-0.300
C8	-1.090	0.619	1.611	-0.015	-0.580	-0.588
C9	-0.609	0.067	0.419	-0.526	0.124	0.780
C10	-1.187	-1.176	-0.132	0.062	0.014	-0.031
C11	-2.559	-1.426	-0.067	-0.033	-0.013	-0.003
C12	-3.102	-2.593	-0.589	0.006	0.004	0.004
C13	-2.262	-3.525	-1.184	0.009	0.018	0.012
Cl14	-2.929	-4.980	-1.841	-0.012	-0.012	-0.004
C15	-0.893	-3.306	-1.260	-0.011	0.047	0.030
C16	-0.365	-2.133	-0.734	0.013	-0.030	-0.024
C17	0.438	0.710	-0.243	0.148	-1.681	-1.999
H18	3.701	1.682	0.844	-0.014	0.005	0.019
H19	2.283	3.559	-0.107	-0.232	-0.128	0.114
H20	1.995	2.555	-1.529	0.329	0.159	-0.190
H21	0.952	3.312	1.857	0.067	0.004	-0.099
H22	-0.903	2.197	3.046	0.016	0.026	0.001
H23	-1.890	0.125	2.145	-0.009	-0.025	0.002
H24	-3.217	-0.691	0.376	0.005	0.007	-0.004
H25	-4.165	-2.777	-0.548	0.003	0.002	0.003
H26	-0.254	-4.045	-1.716	0.015	-0.017	-0.008
H27	0.704	-1.972	-0.773	-0.016	0.001	-0.009
H28	0.805	0.305	-1.177	-0.205	-0.395	-0.159

## CC(C)/C=C\C=O

Energy above the relaxed shape: 4.210 eV

atom	x (Å)	y (Å)	z (Å)	Fx (eV/Å)	Fy (eV/Å)	Fz (eV/Å)
C1	1.446	0.092	-0.967	7.055	4.969	-4.192
C2	0.156	0.285	-0.665	-4.006	-4.892	6.654
C3	-0.861	-0.136	-1.544	-2.285	-5.410	-3.809
C4	0.148	-0.781	0.615	-0.928	2.943	-6.471
C5	-0.340	-0.375	1.695	-0.785	-1.885	8.568
C6	-0.593	0.908	2.280	-1.778	-0.209	4.931
O7	-0.943	1.140	3.492	1.153	-1.647	-3.278
H8	2.200	0.570	-0.311	-0.399	-1.112	0.038
H9	1.737	-0.698	-1.552	0.577	-3.179	0.036
H10	1.615	0.736	-1.872	0.279	0.666	0.056
H11	-0.180	1.126	-0.224	-0.099	3.357	1.137
H12	-0.672	0.329	-2.497	-0.965	0.556	-0.618
H13	-1.901	-0.337	-1.228	0.322	1.808	0.207
H14	-0.840	-1.320	-1.892	1.157	2.266	0.755
H15	0.243	-1.729	0.224	0.665	-2.160	-0.018
H16	-0.330	-1.113	2.587	-0.397	0.788	-1.374
H17	-0.554	1.753	1.745	0.434	3.143	-2.621